**Calculated reaction enthalpies from bond strengths (isolated molecules, 298.15 K, bond dissociation enthalpies in kJ/mol, from a machine-learned potential, ±2 kJ/mol)**

CS(=O)(=O)N1CCOC(C(F)(F)F)C1 + methane, C → CC1CN(S(C)(=O)=O)CCO1 + fluoroform, FC(F)F; broken C-C in CS(=O)(=O)N1CCOC(C(F)(F)F)C1 400, C-H in methane, C 438; formed C-C in CC1CN(S(C)(=O)=O)CCO1 380, C-H in fluoroform, FC(F)F 446; ΔH 838 - 826 = 12 kJ/mol

CS(=O)(=O)N1CCOC(C=O)C1 + water, O → CS(=O)(=O)O + O=CC1CNCCO1; broken S-N in CS(=O)(=O)N1CCOC(C=O)C1 299, O-H in water, O 496; formed S-O in CS(=O)(=O)O 378, N-H in O=CC1CNCCO1 399; ΔH 795 - 777 = 18 kJ/mol